**Calculated effects of one substituent (isolated molecules, 298.15 K, machine-learned potential, ±2 kJ/mol)**

Bond dissociation enthalpy

| substituent | molecule | product | bond dissociation enthalpy (kJ/mol) |
| --- | --- | --- | --- |
| dimethylamino | CN(C)c1ccccc1 (dimethylaminobenzene) | CN(C)c1c[c]ccc1 + [H] | 469.0 |
| dimethylphosphino | CP(C)c1ccccc1 (dimethylphosphinobenzene) | CP(C)c1c[c]ccc1 + [H] | 469.2 |
| silyl | [SiH3]c1ccccc1 (silylbenzene) | [SiH3]c1c[c]ccc1 + [H] | 470.2 |
| amino | Nc1ccccc1 (aniline) | Nc1c[c]ccc1 + [H] | 470.3 |
| methyl | Cc1ccccc1 (toluene) | Cc1c[c]ccc1 + [H] | 470.4 |
| hydroxymethyl | OCc1ccccc1 (benzyl alcohol) | OCc1c[c]ccc1 + [H] | 470.7 |
| phenyl | c1ccc(-c2ccccc2)cc1 (biphenyl) | [c]1cccc(-c2ccccc2)c1 + [H] | 471.1 |
| methylperoxy | COOc1ccccc1 (methylperoxybenzene) | COOc1c[c]ccc1 + [H] | 471.1 |
| 2-furyl | c1ccc(-c2ccco2)cc1 ((2-furyl)benzene) | [c]1cccc(-c2ccco2)c1 + [H] | 471.4 |
| acetyl | CC(=O)c1ccccc1 (acetophenone) | CC(=O)c1c[c]ccc1 + [H] | 471.6 |
| 4-pyridyl | c1ccc(-c2ccncc2)cc1 ((4-pyridyl)benzene) | [c]1cccc(-c2ccncc2)c1 + [H] | 471.8 |
| bromo | Brc1ccccc1 (bromobenzene) | Brc1c[c]ccc1 + [H] | 471.9 |
| azido | [N-]=[N+]=Nc1ccccc1 (phenyl azide) | [N-]=[N+]=Nc1c[c]ccc1 + [H] | 472.0 |
| chloromethyl | ClCc1ccccc1 (chloromethylbenzene) | ClCc1c[c]ccc1 + [H] | 472.2 |
| carbamoyl | NC(=O)c1ccccc1 (carbamoylbenzene) | NC(=O)c1c[c]ccc1 + [H] | 472.2 |
| phosphonooxy | O=P(O)(O)Oc1ccccc1 (phenyl phosphate) | O=P(O)(O)Oc1c[c]ccc1 + [H] | 472.3 |
| methoxycarbonyl | COC(=O)c1ccccc1 (methoxycarbonylbenzene) | COC(=O)c1c[c]ccc1 + [H] | 472.5 |
| difluoromethyl | FC(F)c1ccccc1 (difluoromethylbenzene) | FC(F)c1c[c]ccc1 + [H] | 472.9 |
| methylsulfonyloxy | CS(=O)(=O)Oc1ccccc1 (methylsulfonyloxybenzene) | CS(=O)(=O)Oc1c[c]ccc1 + [H] | 473.4 |
| trifluoromethyl | FC(F)(F)c1ccccc1 (trifluoromethylbenzene) | FC(F)(F)c1c[c]ccc1 + [H] | 474.0 |

| substituent | molecule | product | bond dissociation enthalpy (kJ/mol) |
| --- | --- | --- | --- |
| dimethylamino | CN(C)c1cccc(CCCl)c1 | CN(C)c1[c]ccc(CCCl)c1 + [H] | 466.6 |
| acetyl | CC(=O)c1cccc(CCCl)c1 | CC(=O)c1[c]ccc(CCCl)c1 + [H] | 469.2 |
| cyclopropyl | ClCCc1cccc(C2CC2)c1 | ClCCc1cc[c]c(C2CC2)c1 + [H] | 469.9 |
| methylthio | CSc1cccc(CCCl)c1 | CSc1[c]ccc(CCCl)c1 + [H] | 470.6 |
| vinyl | C=Cc1cccc(CCCl)c1 | C=Cc1[c]ccc(CCCl)c1 + [H] | 470.6 |
| H | ClCCc1ccccc1 | ClCCc1cc[c]cc1 + [H] | 472.8 |
| oxiranyl | ClCCc1cccc(C2CO2)c1 | ClCCc1cc[c]c(C2CO2)c1 + [H] | 473.9 |
| formyl | O=Cc1cccc(CCCl)c1 | O=Cc1[c]ccc(CCCl)c1 + [H] | 475.3 |
| methoxycarbonyl | COC(=O)c1cccc(CCCl)c1 | COC(=O)c1[c]ccc(CCCl)c1 + [H] | 477.0 |
| ethynyl | C#Cc1cccc(CCCl)c1 | C#Cc1[c]ccc(CCCl)c1 + [H] | 478.3 |
| bromo | ClCCc1cccc(Br)c1 | ClCCc1cc[c]c(Br)c1 + [H] | 478.6 |
| methylsulfonyl | CS(=O)(=O)c1cccc(CCCl)c1 | CS(=O)(=O)c1[c]ccc(CCCl)c1 + [H] | 480.0 |
| chloro | ClCCc1cccc(Cl)c1 | ClCCc1cc[c]c(Cl)c1 + [H] | 480.4 |
| fluoro | Fc1cccc(CCCl)c1 | Fc1[c]ccc(CCCl)c1 + [H] | 483.5 |
| nitro | O=[N+]([O-])c1cccc(CCCl)c1 | O=[N+]([O-])c1[c]ccc(CCCl)c1 + [H] | 484.6 |

Deprotonation enthalpy

| substituent | molecule | product | deprotonation enthalpy (kJ/mol) |
| --- | --- | --- | --- |
| acetamido | CC(=O)NCCCCCC(N)=O | CC(=O)NCCCC[CH-]C(N)=O | 1497.5 |
| carbamoyl | NC(=O)CCCCCC(N)=O | NC(=O)[CH-]CCCCC(N)=O | 1499.1 |
| hydroxy | NC(=O)CCCCCO | NC(=O)[CH-]CCCCO | 1511.9 |
| cyano | N#CCCCCCC(N)=O | N#CCCCC[CH-]C(N)=O | 1518.9 |
| mercapto | NC(=O)CCCCCS | NC(=O)[CH-]CCCCS | 1527.2 |
| trifluoromethyl | NC(=O)CCCCCC(F)(F)F | NC(=O)[CH-]CCCCC(F)(F)F | 1528.4 |
| nitro | NC(=O)CCCCC[N+](=O)[O-] | NC(=O)[CH-]CCCC[N+](=O)[O-] | 1530.8 |
| formyl | NC(=O)CCCCCC=O | NC(=O)[CH-]CCCCC=O | 1533.2 |
| fluoro | NC(=O)CCCCCF | NC(=O)[CH-]CCCCF | 1540.8 |
| acetyl | CC(=O)CCCCCC(N)=O | CC(=O)CCCC[CH-]C(N)=O | 1541.7 |
| tert-butyl | CC(C)(C)CCCCCC(N)=O | CC(C)(C)CCCC[CH-]C(N)=O | 1545.9 |
| methoxycarbonyl | COC(=O)CCCCCC(N)=O | COC(=O)CCCC[CH-]C(N)=O | 1546.5 |
| phenyl | NC(=O)CCCCCc1ccccc1 | NC(=O)[CH-]CCCCc1ccccc1 | 1549.8 |
| ethyl | CCCCCCCC(N)=O | CCCCCC[CH-]C(N)=O | 1554.9 |
| isopropyl | CC(C)CCCCCC(N)=O | CC(C)CCCC[CH-]C(N)=O | 1558.7 |
| vinyl | C=CCCCCCC(N)=O | C=CCCCC[CH-]C(N)=O | 1559.3 |
| hydroxymethyl | NC(=O)CCCCCCO | NC(=O)[CH-]CCCCCO | 1559.8 |
| methyl | CCCCCCC(N)=O | CCCCC[CH-]C(N)=O | 1562.9 |
| cyclopropyl | NC(=O)CCCCCC1CC1 | NC(=O)[CH-]CCCCC1CC1 | 1566.8 |
| dimethylamino | CN(C)CCCCCC(N)=O | CN(C)CCCC[CH-]C(N)=O | 1570.3 |